Geometry (computed, isolated molecules, Å, at the energy minimum)

O=C(CC(F)(F)F)c1nc2ccccc2[nH]1, C10H7F3N2O

Rotational constants (GHz): 1.781, 0.222, 0.205

23
C10H7F3N2O
O 1.9948 2.1643 0.0904
C 1.7384 1.0507 -0.3132
C 2.6762 0.1967 -1.1335
C 3.9943 0.8558 -1.4382
F 4.7557 0.0282 -2.1694
F 3.8465 1.9788 -2.1418
F 4.6808 1.1486 -0.3334
C 0.4348 0.4339 -0.0091
N 0.0475 -0.7625 -0.3840
C -1.2233 -0.8897 0.1411
C -2.1152 -1.9646 0.0618
C -3.3362 -1.8309 0.6927
C -3.6791 -0.6555 1.3916
C -2.8137 0.4191 1.4810
C -1.5807 0.2776 0.8437
N -0.4948 1.1080 0.7268
H 2.8627 -0.7375 -0.6056
H 2.1905 -0.0702 -2.0709
H -1.8449 -2.8621 -0.4745
H -4.0486 -2.6421 0.6552
H -4.6452 -0.5949 1.8716
H -3.0819 1.3168 2.0184
H -0.3585 2.0314 1.0993

C#C[C@@H]1N[C@@H]2NC[C@@]3(F)CCN[C@@]23[C@H](C)N1, C11H17FN4

Rotational constants (GHz): 0.979, 0.444, 0.394

33
C11H17FN4
C -3.0685 3.5506 1.4657
C -2.1803 2.9243 0.9466
C -1.0830 2.1636 0.3451
N -1.5704 1.2669 -0.6841
C -0.4542 0.5558 -1.3173
N -0.9186 -0.5708 -2.0917
C -1.2306 -1.6300 -1.1332
C -0.1158 -1.5197 -0.0842
F -0.6755 -1.6745 1.1760
C 1.0214 -2.5044 -0.2846
C 1.8376 -1.8200 -1.3746
N 1.7943 -0.3874 -1.0460
C 0.5312 -0.1121 -0.3351
C 0.8280 0.7940 0.8699
C 1.5574 0.1153 2.0190
N -0.3982 1.3942 1.3786
H -3.8571 4.1014 1.9143
H -0.4016 2.8699 -0.1541
H -2.1764 0.5972 -0.2197
H 0.0843 1.2678 -1.9437
H -1.7076 -0.3224 -2.6732
H -1.2340 -2.6008 -1.6273
H -2.1892 -1.5091 -0.6161
H 0.6690 -3.5014 -0.5438
H 1.5938 -2.5594 0.6429
H 2.8683 -2.1643 -1.4224
H 1.3778 -1.9728 -2.3501
H 2.5671 -0.1737 -0.4295
H 1.4913 1.5739 0.4537
H 1.8406 0.8623 2.7613
H 2.4731 -0.3729 1.6867
H 0.9168 -0.6220 2.4934
H -0.1908 1.9807 2.1776

C#C[C@@H]1N[C@@H]2NC[C@]3(F)CCN[C@@]23[C@@H](C)N1, C11H17FN4

Rotational constants (GHz): 0.945, 0.503, 0.431

33
C11H17FN4
C -3.7804 0.8028 1.0371
C -3.0839 0.6543 0.0613
C -2.2514 0.5065 -1.1691
N -1.8018 -0.8453 -1.4333
C -0.7272 -1.3310 -0.6113
N -1.1147 -1.6438 0.8038
C 0.0190 -1.3431 1.7127
C 1.1348 -1.0901 0.7333
F 1.4714 -2.3792 0.2373
C 2.4696 -0.4176 0.8692
C 2.7957 -0.1530 -0.6345
N 1.5315 -0.2671 -1.4220
C 0.4602 -0.3676 -0.4389
C -0.1156 1.0385 -0.1114
C 0.8795 2.1877 -0.1082
N -1.0803 1.3532 -1.1662
H -4.3957 0.9244 1.8945
H -2.8775 0.8111 -2.0082
H -2.5736 -1.4978 -1.4276
H -0.3757 -2.2516 -1.0728
H -1.9220 -1.0914 1.0552
H 0.2428 -2.1902 2.3586
H -0.1659 -0.4651 2.3351
H 3.1996 -1.0707 1.3405
H 2.4020 0.5010 1.4453
H 3.5164 -0.8794 -1.0033
H 3.2256 0.8386 -0.7633
H 1.5600 -1.1217 -1.9600
H -0.6108 0.9968 0.8683
H 0.3326 3.1233 0.0196
H 1.4030 2.2205 -1.0609
H 1.5976 2.1270 0.7038
H -1.3647 2.3200 -1.0845

C#C[C@@H]1N[C@@H]2NC[C@]3(F)CCN[C@@]23[C@H](C)N1, C11H17FN4

Rotational constants (GHz): 1.061, 0.451, 0.400

33
C11H17FN4
C -3.8101 -0.9234 2.4153
C -3.1967 -0.6757 1.4069
C -2.4535 -0.4139 0.1613
N -1.6676 -1.5628 -0.2914
C -0.2644 -1.5311 0.0424
N 0.0453 -1.3818 1.4987
C 1.0377 -0.2982 1.6926
C 1.6561 -0.2432 0.3261
F 2.3297 -1.4921 0.1923
C 2.6024 0.7156 -0.3412
C 2.3621 0.3378 -1.8381
N 1.1154 -0.4814 -1.9295
C 0.4651 -0.3495 -0.6232
C -0.5651 0.8109 -0.7199
C -0.0520 2.2402 -0.7403
N -1.5381 0.7017 0.3683
H -4.3445 -1.1386 3.3073
H -3.1875 -0.1938 -0.6253
H -2.0938 -2.4249 0.0139
H 0.1549 -2.4729 -0.3107
H -0.8061 -1.1478 1.9890
H 0.5655 0.6581 1.9319
H 1.7580 -0.5626 2.4644
H 3.6277 0.5316 -0.0314
H 2.3561 1.7524 -0.1366
H 2.2601 1.2324 -2.4501
H 3.1965 -0.2365 -2.2337
H 1.3900 -1.4476 -2.0453
H -1.0409 0.6133 -1.6891
H 0.6842 2.3943 -1.5239
H 0.3772 2.5228 0.2206
H -0.8881 2.9114 -0.9424
H -2.0756 1.5551 0.4410

CC(=O)O/N=C/c1nnoc1C(C)=O, C7H7N3O4

Rotational constants (GHz): 1.524, 0.314, 0.262

21
C7H7N3O4
C 1.8025 3.6190 1.3385
C 1.4432 3.6580 -0.1140
O 1.6179 4.5765 -0.8562
O 0.8543 2.5316 -0.6592
N 0.6767 1.4939 0.2592
C 0.1252 0.5040 -0.3324
C -0.1575 -0.6929 0.4340
N 0.1377 -0.8412 1.7767
N -0.2139 -1.9687 2.1843
O -0.7967 -2.6864 1.0871
C -0.7383 -1.8623 0.0390
C -1.2694 -2.3144 -1.2730
C -1.8445 -3.6956 -1.3362
O -1.2141 -1.5573 -2.2172
H 0.9204 3.4298 1.9446
H 2.5020 2.8107 1.5352
H 2.2431 4.5768 1.5904
H -0.1414 0.5221 -1.3825
H -1.0896 -4.4254 -1.0451
H -2.1904 -3.8906 -2.3455
H -2.6672 -3.7876 -0.6278

CC(=O)OC[C@@H](F)C(F)F, C5H7F3O2

Rotational constants (GHz): 2.401, 0.677, 0.633

17
C5H7F3O2
C -0.8945 2.3099 1.4313
C -0.3780 1.8089 0.1184
O -0.3062 2.4358 -0.9040
O 0.0153 0.5186 0.2152
C 0.5311 -0.0350 -0.9965
C 0.9735 -1.4414 -0.6998
F 2.0579 -1.4245 0.1536
C -0.1003 -2.2776 -0.0348
F -1.2136 -2.2492 -0.8112
F 0.3134 -3.5622 0.0401
H -1.7497 1.7119 1.7390
H -0.1240 2.2038 2.1916
H -1.1829 3.3495 1.3307
H -0.2394 -0.0356 -1.7654
H 1.3766 0.5535 -1.3465
H 1.2726 -1.9349 -1.6258
H -0.3519 -1.9314 0.9642